Relaxed molecules: calculated positions (Å); atoms in no particular order

19
C5H10O3S
C 0.610 2.697 1.428
H 1.104 2.795 2.384
O 0.457 -1.370 0.250
H 0.052 0.638 1.653
C 0.224 -2.684 0.713
H -0.847 -2.879 0.809
H 0.659 -3.420 0.031
O -0.712 2.707 -1.121
H 0.356 -1.829 -1.758
C 0.108 0.268 -1.430
H 0.563 3.554 0.773
S -0.816 1.441 -0.454
C -0.115 -1.167 -1.022
H -0.261 0.440 -2.443
H 1.157 0.553 -1.382
C 0.052 1.546 1.069
H 0.698 -2.773 1.686
O -2.104 0.864 -0.190
H -1.187 -1.382 -0.997

Bonds of each atom but hydrogen, with their lengths:
C1: H2 1.081, H11 1.080, C16 1.329
O3: C5 1.413, C13 1.409
C5: O3 1.413, H6 1.093, H7 1.094, H17 1.086
O8: S12 1.435
C10: S12 1.784, C13 1.508, H14 1.092, H15 1.088
S12: O8 1.435, C10 1.784, C16 1.756, O18 1.436
C13: O3 1.409, H9 1.096, C10 1.508, H19 1.094
C16: C1 1.329, H4 1.080, S12 1.756
O18: S12 1.436

Double bonds: C1=C16, O8=S12, S12=O18

SMILES: C=CS(=O)(=O)CCOC

Atoms in the order of the SMILES: C1, C16, S12, O18, O8, C10, C13, O3, C5

25
C8H15NO
H 0.795 2.160 1.797
O -1.629 -2.114 0.946
H 1.114 1.263 -1.833
H 0.336 2.371 -0.695
H 0.518 -0.903 1.244
C -3.010 -1.288 -0.819
C 1.502 0.803 0.253
C 0.384 -0.179 0.443
H 2.535 2.250 1.486
H -2.685 -1.384 -1.859
C 1.235 1.783 -0.883
H 3.631 0.688 -0.123
H -0.969 0.417 -1.072
H 1.869 0.890 2.395
C 1.684 1.573 1.566
C 2.780 0.010 -0.042
H 2.989 -0.704 0.755
H 2.689 -0.541 -0.978
N -4.002 -2.297 -0.524
H 2.073 2.473 -0.981
H -3.459 -0.295 -0.743
H -3.570 -3.211 -0.577
C -0.751 -0.263 -0.257
C -1.766 -1.300 0.055
H -4.292 -2.203 0.441

Bonds of each atom but hydrogen, with their lengths:
O2: C24 1.215
C6: H10 1.094, N19 1.445, H21 1.092, C24 1.520
C7: C8 1.500, C11 1.524, C15 1.533, C16 1.533
C8: H5 1.088, C7 1.500, C23 1.336
C11: H3 1.090, H4 1.091, C7 1.524, H20 1.090
C15: H1 1.090, C7 1.533, H9 1.090, H14 1.090
C16: C7 1.533, H12 1.091, H17 1.090, H18 1.090
N19: C6 1.445, H22 1.012, H25 1.012
C23: C8 1.336, H13 1.084, C24 1.484
C24: O2 1.215, C6 1.520, C23 1.484

Double bonds: O2=C24, C8=C23

SMILES: CC(C)(C)/C=C/C(=O)CN

Atoms in the order of the SMILES: C11, C7, C15, C16, C8, C23, C24, O2, C6, N19

18
C7H9NO
C -2.096 -0.413 0.671
H 0.948 0.625 -1.456
H -0.544 0.718 -3.171
H -3.239 -0.228 -1.153
H 3.586 0.006 0.645
H 1.773 1.289 1.367
H -2.947 -0.710 1.268
C 1.615 0.234 1.135
H 1.612 -0.304 2.088
N 2.684 -0.177 0.227
O -1.382 0.478 -2.767
C -2.271 -0.146 -0.679
C -1.169 0.228 -1.442
C 0.088 0.341 -0.862
H 2.632 -1.175 0.062
H -0.711 -0.529 2.311
C -0.839 -0.310 1.259
C 0.259 0.074 0.495

Bonds of each atom but hydrogen, with their lengths:
C1: H7 1.081, C12 1.387, C17 1.392
C8: H6 1.092, H9 1.094, N10 1.462, C18 1.508
N10: H5 1.011, C8 1.462, H15 1.013
O11: H3 0.961, C13 1.365
C12: C1 1.387, H4 1.081, C13 1.392
C13: O11 1.365, C12 1.392, C14 1.389
C14: H2 1.083, C13 1.389, C18 1.394
C17: C1 1.392, H16 1.082, C18 1.392
C18: C8 1.508, C14 1.394, C17 1.392

Aromatic bonds: C1:C12, C1:C17, C12:C13, C13:C14, C14:C18, C17:C18

SMILES: NCc1cccc(O)c1

Atoms in the order of the SMILES: N10, C8, C18, C17, C1, C12, C13, O11, C14

22
C9H12Si
C 0.339 1.964 -1.060
C 0.190 0.763 -0.460
H -0.780 -3.431 2.072
C -1.719 5.341 -0.032
H -1.032 6.158 0.184
H 1.639 -0.242 -1.689
C -0.384 3.127 -0.689
H -0.623 -1.261 1.192
H 0.935 -5.743 1.806
H -2.374 5.654 -0.844
C -0.987 4.134 -0.394
C -0.077 -3.283 1.259
C 0.945 -0.396 -0.870
H 2.257 -4.422 0.299
Si 0.879 -4.775 0.694
C 0.867 -1.636 -0.335
C 0.002 -2.032 0.757
H -2.331 5.170 0.852
H 1.503 -2.404 -0.758
H -0.521 0.676 0.350
H 0.223 -5.426 -0.459
H 1.048 2.062 -1.874

Bonds of each atom but hydrogen, with their lengths:
C1: C2 1.351, C7 1.419, H22 1.084
C2: C1 1.351, C13 1.443, H20 1.081
C4: H5 1.089, H10 1.089, C11 1.457, H18 1.089
C7: C1 1.419, C11 1.210
C11: C4 1.457, C7 1.210
C12: H3 1.085, Si15 1.860, C17 1.350
C13: C2 1.443, H6 1.084, C16 1.353
Si15: H9 1.475, C12 1.860, H14 1.476, H21 1.478
C16: C13 1.353, C17 1.448, H19 1.083
C17: H8 1.084, C12 1.350, C16 1.448

Double bonds: C1=C2, C12=C17, C13=C16
Triple bond: C7#C11

SMILES: CC#C/C=C/C=C\C=C/[SiH3]

Atoms in the order of the SMILES: C4, C11, C7, C1, C2, C13, C16, C17, C12, Si15

18
C8H7Cl2F
H 0.327 0.760 -1.953
H -1.149 1.678 1.344
H 1.328 1.516 1.772
Cl 0.720 3.769 1.674
Cl 0.010 -4.044 -1.468
H 0.523 -1.571 -2.762
C -0.653 -0.865 0.843
H -0.788 -3.006 1.047
C 0.889 2.136 0.995
C -0.544 -2.177 0.399
C -0.448 1.620 0.512
H -0.990 -0.677 1.855
H -0.800 2.296 -0.268
F 1.771 2.196 -0.045
C 0.195 -1.365 -1.754
C -0.347 0.207 0.007
C 0.078 -0.060 -1.294
C -0.120 -2.414 -0.900

Bonds of each atom but hydrogen, with their lengths:
Cl4: C9 1.777
Cl5: C18 1.731
C7: C10 1.389, H12 1.083, C16 1.393
C9: H3 1.087, Cl4 1.777, C11 1.512, F14 1.365
C10: C7 1.389, H8 1.080, C18 1.387
C11: H2 1.089, C9 1.512, H13 1.091, C16 1.504
F14: C9 1.365
C15: H6 1.080, C17 1.389, C18 1.389
C16: C7 1.393, C11 1.504, C17 1.394
C17: H1 1.081, C15 1.389, C16 1.394
C18: Cl5 1.731, C10 1.387, C15 1.389

Aromatic bonds: C7:C10, C7:C16, C10:C18, C15:C17, C15:C18, C16:C17

SMILES: F[C@@H](Cl)Cc1ccc(Cl)cc1

Atoms in the order of the SMILES: F14, C9, Cl4, C11, C16, C7, C10, C18, Cl5, C15, C17

20
C6H11ClO2
C -1.426 1.805 0.959
O 0.858 0.834 -2.180
H 1.280 -1.012 -2.868
H 2.444 -0.917 -0.763
O -1.096 2.034 -0.184
H 0.179 1.257 -1.642
C 0.813 -0.346 0.481
C 0.747 -0.567 -2.031
H -1.868 2.607 1.572
C -1.287 0.468 1.630
H 1.019 0.716 0.380
H -1.190 -0.569 -0.230
H -0.700 0.610 2.543
C -0.669 -0.584 0.728
H 1.186 -2.146 -0.630
Cl 1.728 -0.837 1.955
H -0.801 -1.577 1.155
H -0.298 -0.882 -2.112
H -2.287 0.179 1.965
C 1.365 -1.073 -0.729

Bonds of each atom but hydrogen, with their lengths:
C1: O5 1.212, H9 1.102, C10 1.502
O2: H6 0.964, C8 1.413
O5: C1 1.212
C7: H11 1.086, C14 1.521, Cl16 1.803, C20 1.516
C8: O2 1.413, H3 1.088, H18 1.094, C20 1.527
C10: C1 1.502, H13 1.095, C14 1.517, H19 1.094
C14: C7 1.521, C10 1.517, H12 1.091, H17 1.089
Cl16: C7 1.803
C20: H4 1.091, C7 1.516, C8 1.527, H15 1.092

Double bond: C1=O5

SMILES: O=CCC[C@@H](Cl)CCO

Atoms in the order of the SMILES: O5, C1, C10, C14, C7, Cl16, C20, C8, O2